**Geometry (computed, isolated molecules, Å, at the energy minimum)**

C=CCC1=C[C@@H]1N(C)C, C8H13N:

Rotational constants (GHz): 2.551, 1.167, 0.935

22
C8H13N
H -1.3940 -0.9572 -1.2865
H -1.3204 0.8274 1.0581
C 0.7164 -1.9605 1.2148
C -1.4831 1.2909 0.0865
H 1.7104 0.9946 2.7956
H -1.5745 1.2506 -2.5876
C -0.4244 -0.5518 -0.9715
C 0.8235 -1.2606 -1.3766
H 1.2791 -1.3379 3.2435
C 0.4808 -1.3962 -0.1316
C -0.6140 1.5221 -2.1222
H 1.4968 -1.4782 -2.1849
H 0.1896 1.2254 -2.7940
H 1.4688 -2.7498 1.1472
H 1.2675 0.7627 1.0090
C 1.1527 -0.9484 2.2397
H -0.5866 2.6049 -2.0050
H -0.2040 -2.4392 1.5620
C 1.3923 0.3388 1.9976
H -1.4668 2.3731 0.2107
N -0.4282 0.8874 -0.8284
H -2.4816 1.0016 -0.2763

C=CCC1=C[C@@H]1c1ccc(C#N)cc1, C13H11N:

Rotational constants (GHz): 1.627, 0.302, 0.270

25
C13H11N
H -1.6915 4.0978 0.4825
C -1.0961 3.2029 0.5894
H -0.0207 -4.0720 0.9147
C -0.8921 3.6636 2.9882
C 0.5635 -4.2896 0.0301
H -0.1670 0.8208 -2.5009
C 0.2393 0.4100 -1.5791
C -0.6060 2.8457 1.8461
H -1.1386 -2.4519 -1.9628
H 1.2150 -5.1502 0.0634
C 1.4742 -0.4545 -1.6503
C 0.4789 -3.5269 -1.0571
C -0.8129 2.4055 -0.5095
C 0.3655 -1.0870 -1.4459
H 2.5427 -0.4373 -1.7544
C -0.0421 1.2489 -0.3817
H 0.5443 1.4205 2.9649
H 1.0787 -3.7627 -1.9288
C -0.4025 -2.3199 -1.1645
C 0.4426 0.9039 0.8829
H -0.9700 -2.1778 -0.2420
H 1.0440 0.0119 0.9974
C 0.1661 1.6905 1.9894
N -1.1222 4.3244 3.9116
H -1.1931 2.6834 -1.4837

C=CCC1=C[C@@H]1c1ccc(C)cc1, C13H14:

Rotational constants (GHz): 1.829, 0.363, 0.326

27
C13H14
C 1.2940 -4.3817 0.9711
C 2.0915 -0.2187 1.4064
H 0.3050 -4.4113 0.5325
H 2.2687 -0.1043 2.4595
H -3.5651 3.3383 -1.7219
C 2.1543 -3.4140 0.6640
H 2.5290 1.0601 -0.3834
H -0.6442 -0.3163 1.1823
H 2.5493 -2.3091 -1.1282
H 1.5546 -5.1674 1.6650
C 1.8520 -2.2953 -0.2857
C -2.0108 1.0632 0.2754
H 0.8523 -2.4154 -0.7100
C -2.1843 2.1530 -0.5792
C 0.2096 2.1552 -0.9525
H 1.0749 2.5868 -1.4406
H 3.1364 -3.4017 1.1226
C 1.7440 0.5083 0.1308
C -1.0533 2.6882 -1.1900
C 0.3819 1.0695 -0.0970
H -4.3025 1.9621 -0.9008
C -0.7514 0.5295 0.5147
C 1.9367 -0.9678 0.3627
C -3.5474 2.7419 -0.8116
H -1.1601 3.5310 -1.8613
H -3.8397 3.3896 0.0160
H -2.8756 0.6262 0.7594

C=CCC1=C[C@@H]1c1ccc(N)cc1, C12H13N:

Rotational constants (GHz): 2.172, 0.336, 0.314

26
C12H13N
H -0.3288 -2.7964 -1.3187
H 1.0952 -4.6761 3.3097
C 0.4006 -3.8622 3.1616
C -0.2596 -1.7235 2.0462
C 0.5561 2.9486 -1.6311
H -1.4463 3.7118 -1.7451
C 0.7278 0.6391 -0.9365
H 0.5827 4.7672 -2.5276
H -0.5143 -3.8763 3.7393
C -0.8305 2.8495 -1.5225
H -2.4053 -0.6906 -0.4240
C 1.3290 1.8262 -1.3307
C -1.4221 1.6568 -1.1258
H -2.5010 1.6007 -1.0499
C -0.6590 0.5296 -0.8261
H 1.5791 -2.8938 1.7300
C -0.6667 -1.6322 0.6263
H 2.4078 1.8874 -1.4037
H 0.2285 -0.7810 2.3120
C -0.6487 -2.0740 -0.5907
H 1.3481 -0.2199 -0.7140
H -1.1499 -1.7982 2.6746
H 2.0724 4.0582 -2.3913
C -1.3183 -0.7368 -0.3953
C 0.6586 -2.8789 2.3026
N 1.1646 4.1650 -1.9692

C=CCC1C=C1, C6H8:

Rotational constants (GHz): 13.231, 1.840, 1.738

14
C6H8
H -1.0263 1.2074 -0.4048
H 0.5296 2.8885 0.3483
H 1.0741 0.1394 1.5780
H 0.6124 -0.3367 -1.5669
H -1.3405 -0.0605 0.7789
C -0.5724 0.3707 0.1316
C -0.0796 -2.1481 -0.4643
C -1.0356 -1.8145 -1.2727
H -1.8911 -2.0920 -1.8589
C 0.5689 0.8745 0.9595
H 1.8488 2.4383 1.5624
C 1.0081 2.1320 0.9569
C -0.1253 -0.6948 -0.8514
H 0.4289 -2.9043 0.1034

C=CC[C@@H]1C=C1C(=O)OC, C8H10O2:

Rotational constants (GHz): 2.801, 0.676, 0.563

20
C8H10O2
C -0.3335 -0.9724 0.2991
C 2.7259 -2.8459 -0.2485
H 0.2377 1.9648 -0.8053
H 2.9713 -3.7710 0.2591
H -0.5663 1.4305 1.5677
H -0.8748 3.9532 -1.6676
C -1.2585 1.4399 0.7213
C -0.7046 2.2935 -0.3789
C 0.9740 -1.3156 -0.2550
H -2.1843 -0.0922 -0.5478
O 1.5635 -0.6414 -1.0627
H -2.2038 1.8600 1.0723
C -1.4591 0.0120 0.2556
H 2.6789 -2.9963 -1.3237
H 3.4612 -2.0769 -0.0281
C -1.2644 -1.1622 1.1847
C -1.3087 3.3775 -0.8629
H -1.6394 -1.7110 2.0282
O 1.4403 -2.4633 0.2546
H -2.2555 3.7167 -0.4621